Bonds broken and formed (computed, isolated molecules, 298.15 K, bond dissociation enthalpies in kJ/mol, ±1.8 kJ/mol)

C[SiH2]C1CO1 + bromine (BrBr) -> BrC[SiH2]C1CO1 + hydrogen bromide (Br)
Broken: C-H in C[SiH2]C1CO1 424.1, Br-Br in bromine (BrBr) 192.5
Formed: C-Br in BrC[SiH2]C1CO1 283.8, H-Br in hydrogen bromide (Br) 364.7
ΔH = 616.6 - 648.5 = -31.9 kJ/mol

C[SiH2]CCO + chloromethane (CCl) -> methane (C) + C[SiH2]CC(O)Cl
Broken: H-C in C[SiH2]CCO 391.9, C-Cl in chloromethane (CCl) 349.7
Formed: H-C in methane (C) 438.0, C-Cl in C[SiH2]CC(O)Cl 350.2
ΔH = 741.6 - 788.2 = -46.6 kJ/mol

C[SiH2]CCl + hydrogen bromide (Br) -> C[SiH2]CBr + hydrogen chloride (Cl)
Broken: C-Cl in C[SiH2]CCl 338.3, Br-H in hydrogen bromide (Br) 364.7
Formed: C-Br in C[SiH2]CBr 285.6, Cl-H in hydrogen chloride (Cl) 431.1
ΔH = 703.0 - 716.7 = -13.7 kJ/mol

C[SiH2]N + hydrogen sulfide (S) -> C[SiH2]S + ammonia (N)
Broken: Si-N in C[SiH2]N 443.0, S-H in hydrogen sulfide (S) 380.5
Formed: Si-S in C[SiH2]S 380.6, N-H in ammonia (N) 448.6
ΔH = 823.5 - 829.2 = -5.7 kJ/mol